# Conformers, calculated (isolated molecules, atoms numbered as in the SMILES, hydrogens last, machine-learned potential, ±0.1 kcal/mol)

## O=C(NC1Cc2nccnc2C1)c1ccn[nH]1

conformer,shape,relative energy (kcal/mol)
1,O1-C2-N3-C4 -3°; C2-N3-C4-C5 -76°; O1-C2-C13-C14 177°,0.00
2,O1-C2-N3-C4 3°; C2-N3-C4-C5 75°; O1-C2-C13-C14 179°,0.37
3,O1-C2-N3-C4 0°; C2-N3-C4-C5 61°; O1-C2-C13-C14 -180°,0.69
4,O1-C2-N3-C4 -5°; C2-N3-C4-C5 -170°; O1-C2-C13-C14 26°,4.20
5,O1-C2-N3-C4 -6°; C2-N3-C4-C5 165°; O1-C2-C13-C14 26°,4.60

## O=CCC(=O)B(O)O

conformer,shape,relative energy (kcal/mol)
1,O1-C2-C3-C4 5°; C2-C3-C4-O5 -115°; C3-C4-B6-O7 -170°; C4-B6-O7-H12 0°; C4-B6-O8-H13 -180°,0.00
2,O1-C2-C3-C4 65°; C2-C3-C4-O5 121°; C3-C4-B6-O7 -167°; C4-B6-O7-H12 -3°; C4-B6-O8-H13 11°; hydrogen bond O7-H···O5 2.28 Å; hydrogen bond O8-H···O1 1.88 Å,0.20
3,O1-C2-C3-C4 64°; C2-C3-C4-O5 104°; C3-C4-B6-O7 -147°; C4-B6-O7-H12 -179°; C4-B6-O8-H13 5°; hydrogen bond O8-H···O1 1.83 Å,1.70
4,O1-C2-C3-C4 9°; C2-C3-C4-O5 134°; C3-C4-B6-O7 -45°; C4-B6-O7-H12 -180°; C4-B6-O8-H13 180°,6.22
5,O1-C2-C3-C4 -130°; C2-C3-C4-O5 -61°; C3-C4-B6-O7 3°; C4-B6-O7-H12 -180°; C4-B6-O8-H13 -180°,7.77

## CC1(C)CCC[C@@](CCO)(/N=N/[C@@]2(C)OC[C@@H]2C(N)=O)CC1

conformer,shape,relative energy (kcal/mol)
1,C6-C7-C8-C9 49°; C7-C8-C9-O10 61°; C8-C9-O10-H39 -40°; C6-C7-N11-N12 120°; N11-N12-C13-C14 80°; hydrogen bond O10-H···N11 1.89 Å; hydrogen bond N19-H···O10 2.06 Å,0.00
2,C6-C7-C8-C9 -164°; C7-C8-C9-O10 -67°; C8-C9-O10-H39 -178°; C6-C7-N11-N12 19°; N11-N12-C13-C14 95°; hydrogen bond N19-H···O10 2.09 Å,3.05
3,C6-C7-C8-C9 44°; C7-C8-C9-O10 60°; C8-C9-O10-H39 179°; C6-C7-N11-N12 172°; N11-N12-C13-C14 78°,3.66
4,C6-C7-C8-C9 -80°; C7-C8-C9-O10 68°; C8-C9-O10-H39 174°; C6-C7-N11-N12 99°; N11-N12-C13-C14 92°,4.13
5,C6-C7-C8-C9 55°; C7-C8-C9-O10 68°; C8-C9-O10-H39 -59°; C6-C7-N11-N12 150°; N11-N12-C13-C14 -115°; hydrogen bond O10-H···N11 2.09 Å,4.31

## C[P@@](CNC(=O)Nc1nccc2ocnc12)C1CCCC1

conformer,shape,relative energy (kcal/mol)
1,C1-P2-C3-N4 47°; P2-C3-N4-C5 99°; C3-N4-C5-O6 7°; N4-C5-N7-C8 6°; C5-N7-C8-N9 -4°; hydrogen bond N4-H···N9 1.92 Å,0.00
2,C1-P2-C3-N4 180°; P2-C3-N4-C5 -116°; C3-N4-C5-O6 -7°; N4-C5-N7-C8 -7°; C5-N7-C8-N9 5°; hydrogen bond N4-H···N9 1.93 Å,1.27
3,C1-P2-C3-N4 -67°; P2-C3-N4-C5 105°; C3-N4-C5-O6 6°; N4-C5-N7-C8 7°; C5-N7-C8-N9 -5°; hydrogen bond N4-H···N9 1.93 Å,1.94
4,C1-P2-C3-N4 36°; P2-C3-N4-C5 -96°; C3-N4-C5-O6 -6°; N4-C5-N7-C8 -6°; C5-N7-C8-N9 1°; hydrogen bond N4-H···N9 1.93 Å,2.26
5,C1-P2-C3-N4 160°; P2-C3-N4-C5 113°; C3-N4-C5-O6 4°; N4-C5-N7-C8 4°; C5-N7-C8-N9 -1°; hydrogen bond N4-H···N9 1.91 Å,3.20

## C[S@@](=O)CC(=O)[C@@H](O)C(F)(F)F

conformer,shape,relative energy (kcal/mol)
1,C1-S2-C4-C5 -52°; S2-C4-C5-O6 97°; C4-C5-C7-O8 11°; C5-C7-O8-H19 54°; C5-C7-C9-F10 -174°; hydrogen bond O8-H···O3 1.76 Å,0.00
2,C1-S2-C4-C5 -163°; S2-C4-C5-O6 -85°; C4-C5-C7-O8 -21°; C5-C7-O8-H19 -51°; C5-C7-C9-F10 61°; hydrogen bond O8-H···O3 1.78 Å,0.46
3,C1-S2-C4-C5 -58°; S2-C4-C5-O6 97°; C4-C5-C7-O8 169°; C5-C7-O8-H19 12°; C5-C7-C9-F10 -53°; hydrogen bond O8-H···O6 2.00 Å,0.84
4,C1-S2-C4-C5 180°; S2-C4-C5-O6 -98°; C4-C5-C7-O8 -72°; C5-C7-O8-H19 53°; C5-C7-C9-F10 -75°; hydrogen bond O8-H···O3 1.79 Å,3.10

## CC(=O)NS(=O)(=O)[C@@]12CCCC[C@@H]1[C@@H](OC(F)(F)F)[C@@H](/C=N/O)C2

conformer,shape,relative energy (kcal/mol)
1,C1-C2-N4-S5 -5°; C2-N4-S5-O6 23°; N4-S5-C8-C9 -180°; C13-C14-O15-C16 -147°; C14-O15-C16-F17 -57°; S5 on C8 axial; C24 on C8 equatorial; C14 on C13 axial; hydrogen bond O23-H···O3 2.07 Å,0.00
2,C1-C2-N4-S5 167°; C2-N4-S5-O6 -32°; N4-S5-C8-C9 176°; C13-C14-O15-C16 -149°; C14-O15-C16-F17 63°; S5 on C8 axial; C24 on C8 equatorial; C14 on C13 axial,3.40
3,C1-C2-N4-S5 2°; C2-N4-S5-O6 147°; N4-S5-C8-C9 65°; C13-C14-O15-C16 -138°; C14-O15-C16-F17 65°; S5 on C8 axial; C24 on C8 equatorial; C14 on C13 axial,3.93
4,C1-C2-N4-S5 4°; C2-N4-S5-O6 -19°; N4-S5-C8-C9 62°; C13-C14-O15-C16 -136°; C14-O15-C16-F17 64°; S5 on C8 axial; C24 on C8 equatorial; C14 on C13 axial,4.38
5,C1-C2-N4-S5 -159°; C2-N4-S5-O6 25°; N4-S5-C8-C9 -179°; C13-C14-O15-C16 -90°; C14-O15-C16-F17 179°,5.47